**Electron affinities of radicals, calculated (gas phase, 298.15 K, from a machine-learned potential, ±0.5 kcal/mol)**

radical	anion	electron affinity (kcal/mol)
N[C](C(=O)NCBr)c1ccccc1	N[C-](C(=O)NCBr)c1ccccc1	44.2
[O]Cc1ncc(C(F)(F)F)cn1	[O-]Cc1ncc(C(F)(F)F)cn1	56.4
[O]OC(=O)CB(O)O	O=C(CB(O)O)O[O-]	59.3
O=C([CH]B(O)O)OO	O=C([CH-]B(O)O)OO	71.8
[C]#CCC#CCCc1ccccc1	[C-]#CCC#CCCc1ccccc1	74.7
[NH]C(=O)c1cccc2ccc(C(F)(F)F)cc12	[NH-]C(=O)c1cccc2ccc(C(F)(F)F)cc12	77.5
[O]B(O)CC(=O)OO	O=C(CB([O-])O)OO	85.1
CCc1cc(C([O])=O)on1	CCc1cc(C(=O)[O-])on1	92.9